**Bonds broken and formed (computed, gas phase, 298.15 K, bond dissociation enthalpies in kcal/mol, ±0.5 kcal/mol)**

C=CCCC(=O)OC + bromine, BrBr → hydrogen bromide, Br + C=CCC(Br)C(=O)OC; broken H-C in C=CCCC(=O)OC 94.5, Br-Br in bromine, BrBr 46.0; formed H-Br in hydrogen bromide, Br 87.2, C-Br in C=CCC(Br)C(=O)OC 62.5; ΔH 140.5 - 149.7 = -9.2 kcal/mol

CC(C)CNS(=O)(=O)CF + hydrogen, [H][H] → isobutane, CC(C)C + NS(=O)(=O)CF; broken C-N in CC(C)CNS(=O)(=O)CF 92.8, H-H in hydrogen, [H][H] 104.1; formed C-H in isobutane, CC(C)C 101.8, N-H in NS(=O)(=O)CF 108.9; ΔH 196.9 - 210.7 = -13.8 kcal/mol

C#CC1CCC([N+](=O)[O-])C1 + chloromethane, CCl → methane, C + C#CC1(Cl)CCC([N+](=O)[O-])C1; broken H-C in C#CC1CCC([N+](=O)[O-])C1 85.9, C-Cl in chloromethane, CCl 83.6; formed H-C in methane, C 104.7, C-Cl in C#CC1(Cl)CCC([N+](=O)[O-])C1 69.3; ΔH 169.5 - 174.0 = -4.5 kcal/mol